Acidities of CC(=O)Nc1cc(C#N)cc(S)n1 (computed, isolated molecules, 298.15 K, machine-learned potential, ±2 kJ/mol)

| ion formed | atom | deprotonation enthalpy (kJ/mol) |
| --- | --- | --- |
| CC(=O)Nc1cc(C#N)cc([S-])n1 | S | 1359.1 |
| CC(=O)[N-]c1cc(C#N)cc(S)n1 | N | 1408.5 |
| [CH2-]C(=O)Nc1cc(C#N)cc(S)n1 | C | 1478.4 |